Reaction thermochemistry (calculated, gas phase, 298.15 K, ±3 kJ/mol)

reaction                                                         ΔH (kJ/mol)  Gibbs energy of reaction (kJ/mol)
CC(=O)NC(C)CCC(C)(C)C + methane (C) ⇌ CC(=O)NC(C)C + CCC(C)(C)C  11.7         0.2
CC(=O)C(N)C(=O)OCC#N + methanol (CO) ⇌ COC(C)(O)C(N)C(=O)OCC#N   -52.1        7.0